## Calculated heats of reaction (gas phase, 298.15 K, ±0.4 kcal/mol)

reaction: reaction enthalpy (kcal/mol); Gibbs energy of reaction (kcal/mol); log10 K
O=C(S)CS + methane, C → CC(=O)S + methanethiol, CS: 1.0; -1.4; 1.0
O=C(S)CS + methane, C → CCS + O=CS: 7.7; 6.0; -4.4